# Calculated reaction enthalpies from bond strengths (gas phase, 298.15 K, bond dissociation enthalpies in kJ/mol, from a machine-learned potential, ±2 kJ/mol)

O=[N+]([O-])c1cnncn1 + hydrogen bromide (Br) → O=[N+]([O-])c1cnnc(Br)n1 + hydrogen ([H][H]): ΔH 72 kJ/mol
  broken: C-H in O=[N+]([O-])c1cnncn1 469, Br-H in hydrogen bromide (Br) 365
  formed: C-Br in O=[N+]([O-])c1cnnc(Br)n1 327, H-H in hydrogen ([H][H]) 435